Reaction energies (calculated, isolated molecules, 298.15 K, ±3 kJ/mol)

reaction: reaction enthalpy (kJ/mol) | Gibbs energy of reaction (kJ/mol)
- CCC=NCC(=O)OC + ClCl (chlorine) = COC(=O)CN=CC(C)Cl + Cl (hydrogen chloride): -125.3 | -122.6
- CCC=NCC(=O)OC + C (methane) = CCC=NCC + COC=O (methyl formate): 27.0 | 18.6
- CCC=NCC(=O)OC + [H][H] (hydrogen) = CCCNCC(=O)OC: -91.0 | -53.6
- CCC=NCC(=O)OC + O (water) = CCC=NCC(=O)O + CO (methanol): 16.8 | 12.4
- CCC=NCC(=O)OC + ClCl (chlorine) = CCC=NCC(=O)OCCl + Cl (hydrogen chloride): -109.7 | -107.8
- OCCc1c[nH]cn1 = O=CCc1c[nH]cn1 + [H][H] (hydrogen): 83.6 | 43.2
- OCCc1c[nH]cn1 + O[N+](=O)[O-] (nitric acid) = O=[N+]([O-])c1[nH]cnc1CCO + O (water): -118.8 | -112.1
- OCCc1c[nH]cn1 = C=Cc1c[nH]cn1 + O (water): 37.8 | -9.9
- OCCc1c[nH]cn1 + ClCl (chlorine) = OCCc1nc[nH]c1Cl + Cl (hydrogen chloride): -109.5 | -107.5
- OCCc1c[nH]cn1 + C (methane) = CCO (ethanol) + Cc1c[nH]cn1: 24.0 | 11.9
- OCCc1c[nH]cn1 + ClCl (chlorine) = OCC(Cl)c1c[nH]cn1 + Cl (hydrogen chloride): -125.1 | -122.1
- OCCc1c[nH]cn1 + C (methane) = CCc1c[nH]cn1 + CO (methanol): 37.1 | 25.6
- OCCc1c[nH]cn1 + ClCl (chlorine) = OCCc1c[nH]c(Cl)n1 + Cl (hydrogen chloride): -113.2 | -111.4
- C#CCN=CCC=C + C (methane) = C#C (acetylene) + C=CCC=NCC: 15.5 | 15.4
- C#CCN=CCC=C + ClCl (chlorine) = C#CCN=CC(Cl)C=C + Cl (hydrogen chloride): -118.7 | -115.5
- C#CCN=CCC=C + Cl (hydrogen chloride) = C#CCN=CCC(C)Cl: -76.3 | -29.9
- C#CCN=CCC=C + C (methane) = C#CCN=CCC + C=C (ethylene): 14.1 | 10.6
- C#CCN=CCC=C + [H][H] (hydrogen) = C=CCC=NCC=C: -177.1 | -140.3
- C#CCN=CCC=C + BrBr (bromine) = C#CCN=CCC(Br)CBr: -124.8 | -73.8
- C#CCN=CCC=C + Br (hydrogen bromide) = C#CCN=CCCCBr: -74.6 | -28.5
- C#CCN=CCC=C + Br (hydrogen bromide) = C#CCN=CCC(C)Br: -82.9 | -36.1
- CS(=O)(=O)COCO = CS(=O)(=O)COC=O + [H][H] (hydrogen): 37.9 | 0.6
- CS(=O)(=O)COCO + ClCl (chlorine) = CS(=O)(=O)COC(O)Cl + Cl (hydrogen chloride): -123.5 | -122.8
- CS(=O)(=O)COCO + ClCl (chlorine) = CS(=O)(=O)C(Cl)OCO + Cl (hydrogen chloride): -110.9 | -107.0
- C#CCOc1nncs1 + C (methane) = C#C (acetylene) + CCOc1nncs1: 6.8 | 6.7
- C#CCOc1nncs1 + C (methane) = C#CC (propyne) + COc1nncs1: -0.2 | -5.0
- C#CCOc1nncs1 + ClCl (chlorine) = C#CCOc1nnc(Cl)s1 + Cl (hydrogen chloride): -107.1 | -104.8
- C#CCOc1nncs1 + ClCl (chlorine) = C#CC(Cl)Oc1nncs1 + Cl (hydrogen chloride): -107.9 | -104.9
- C#CCOc1nncs1 + [H][H] (hydrogen) = C=CCOc1nncs1: -181.6 | -145.0
- C#CCOc1nncs1 + O[N+](=O)[O-] (nitric acid) = C#CCOc1nnc([N+](=O)[O-])s1 + O (water): -87.7 | -82.2
- CC(=O)NC1(O)CS1 + ClCl (chlorine) = CC(=O)NC1(O)SC1Cl + Cl (hydrogen chloride): -120.9 | -118.5
- CC(=O)NC1(O)CS1 + O (water) = CC(=O)O (acetic acid) + NC1(O)CS1: 15.7 | 9.9
- CC(=O)NC1(O)CS1 + ClCl (chlorine) = O=C(CCl)NC1(O)CS1 + Cl (hydrogen chloride): -109.2 | -104.6
- CC(=O)NC1(O)CS1 = CC(=O)NC1=CS1 + O (water): 186.9 | 135.9
- CC(=O)NC1(O)CS1 + C (methane) = CC (ethane) + O=CNC1(O)CS1: 41.0 | 40.1
- CC(=O)NC1(O)CS1 + OO (hydrogen peroxide) = CC(=O)NC1(O)CS1=O + O (water): -213.0 | -207.1